**Bond dissociation enthalpy by substituent, calculated (gas phase, 298.15 K, machine-learned potential, ±0.02 eV)**

substituent	molecule	product	bond dissociation enthalpy (eV)
methyl	Cc1cccc(OCC(C)(C)C)c1	Cc1cc[c]c(OCC(C)(C)C)c1 + [H]	4.897
tert-butyl	CC(C)(C)COc1cccc(C(C)(C)C)c1	CC(C)(C)COc1[c]ccc(C(C)(C)C)c1 + [H]	4.899
ethynyl	C#Cc1cccc(OCC(C)(C)C)c1	C#Cc1cc[c]c(OCC(C)(C)C)c1 + [H]	4.906
vinyl	C=Cc1cccc(OCC(C)(C)C)c1	C=Cc1cc[c]c(OCC(C)(C)C)c1 + [H]	4.906
fluoro	CC(C)(C)COc1cccc(F)c1	CC(C)(C)COc1[c]ccc(F)c1 + [H]	4.930